## Bracelet cut from silicon, H100Si68, heated, 1.5 ps at each temperature, calculated

| temperature (K) | bonds left from before heating | pieces | outcome |
| --- | --- | --- | --- |
| 300 | 100% | 1 | holds its shape |
| 700 | 100% | 1 | holds its shape |
| 1100 | 100% | 1 | holds its shape |
| 1600 | 100% | 1 | holds its shape |
| 2200 | 100% | 1 | bends but holds |

* * *

## Cross cut from silver, Ag44

Root-mean-square spreads of the atoms along three axes (Å): as cut 3.5 × 3.2 × 3.2, relaxed 2.9 × 2.5 × 2.0

Energy released: 22.5 eV, error not measured

As cut (Å):
Ag -8.11 -2.04 -2.03
Ag -8.16 0.02 -0.02
Ag -6.07 -2.05 0.00
Ag -6.06 0.00 -2.04
Ag -4.06 -2.03 -2.05
Ag -4.04 0.00 0.01
Ag -2.03 -6.07 -0.02
Ag -2.01 -2.03 -8.10
Ag -2.05 -2.03 -4.11
Ag -2.02 -2.06 -0.00
Ag -2.03 -2.01 4.03
Ag -2.06 0.02 -6.08
Ag -2.05 0.03 -2.03
Ag -2.07 -0.01 2.03
Ag -2.03 -0.01 6.09
Ag -2.02 2.04 -0.03
Ag -2.04 6.14 -0.01
Ag 0.00 -8.10 0.01
Ag -0.01 -6.12 -2.00
Ag -0.04 -4.09 -0.02
Ag 0.02 -2.01 -6.08
Ag 0.01 -2.00 -2.06
Ag 0.01 -2.04 2.00
Ag -0.00 -2.01 6.05
Ag -0.04 0.02 -8.11
Ag 0.01 -0.02 -4.04
Ag -0.02 -0.02 0.02
Ag 0.02 -0.01 4.04
Ag -0.01 0.01 8.11
Ag 0.00 2.03 -2.03
Ag 0.02 4.09 0.03
Ag 0.00 6.12 -2.06
Ag -0.01 8.13 0.00
Ag 2.05 -6.06 0.00
Ag 2.02 -2.06 -0.00
Ag 2.03 0.04 -2.04
Ag 2.03 2.02 -0.02
Ag 2.05 6.09 -0.03
Ag 4.04 -2.04 -2.02
Ag 4.04 -0.01 0.00
Ag 6.05 -2.04 -0.02
Ag 6.11 -0.04 -1.98
Ag 8.14 -2.03 -2.05
Ag 8.11 0.04 0.01

Relaxed (Å):
Ag (-5.92, -0.95, -0.58); Ag (-5.55, -0.30, 2.13); Ag (-5.08, -2.91, 1.13); Ag (-4.00, -0.17, -2.38); Ag (-4.05, -2.83, -1.46); Ag (-4.09, 0.97, 0.19); Ag (-1.53, -4.06, -1.87); Ag (-0.82, -1.33, -5.78); Ag (-2.44, -2.08, -3.65); Ag (-2.45, -3.68, 0.70); Ag (-3.05, -1.38, 2.14); Ag (-2.05, 0.81, -4.22); Ag (-1.70, -1.36, -0.99); Ag (-3.29, 1.31, 2.86); Ag (-0.99, -0.17, 3.66); Ag (-2.02, 1.54, -1.54); Ag (-2.42, 3.18, 0.89); Ag (0.97, -5.21, -2.25); Ag (0.07, -3.37, -4.11); Ag (0.30, -4.45, 0.44); Ag (1.95, -1.43, -5.11); Ag (0.85, -2.55, -1.43); Ag (-0.42, -2.00, 1.53); Ag (1.38, -1.70, 3.71); Ag (0.62, 1.05, -5.33); Ag (-0.00, -0.67, -3.23); Ag (-1.41, 0.57, 0.95); Ag (1.19, 0.32, 1.97); Ag (1.36, 1.22, 4.45); Ag (0.31, 2.15, -2.82); Ag (-0.54, 2.48, 2.86); Ag (0.09, 2.76, -0.12); Ag (-0.07, 4.82, 1.59); Ag (2.99, -4.13, -0.63); Ag (2.27, -2.06, 1.03); Ag (0.89, 0.15, -0.75); Ag (2.60, 2.42, -1.14); Ag (2.08, 2.87, 1.76); Ag (2.80, -3.34, -3.33); Ag (3.51, 0.52, 0.60); Ag (3.45, -1.42, -1.40); Ag (2.55, 0.60, -3.29); Ag (4.51, -1.20, -3.93); Ag (4.87, 0.84, -1.89)

* * *

## Mushroom cut from silicon, H22Si17, heated, 1.5 ps at each temperature

{"temperature (K)": "300", "bonds left from before heating": "100%", "pieces": "1", "outcome": "holds its shape"}
{"temperature (K)": "700", "bonds left from before heating": "100%", "pieces": "1", "outcome": "holds its shape"}
{"temperature (K)": "1100", "bonds left from before heating": "100%", "pieces": "1", "outcome": "holds its shape"}
{"temperature (K)": "1600", "bonds left from before heating": "100%", "pieces": "1", "outcome": "holds its shape"}
{"temperature (K)": "2200", "bonds left from before heating": "100%", "pieces": "1", "outcome": "holds its shape"}

* * *

## Six-legged bug cut from silver chloride, Ag27Cl27

Root-mean-square spreads of the atoms along three axes (Å): as cut 5.3 × 4.5 × 2.2, relaxed 4.2 × 3.1 × 1.9

Energy released: 30.8 eV, ±2%

* * *

## Starfish cut from copper, Cu54

Root-mean-square spreads of the atoms along three axes (Å): as cut 4.0 × 3.9 × 1.3, relaxed 2.6 × 2.5 × 1.9

Energy released: 25.1 eV, error not measured

* * *

## Stool cut from silver, Ag60

Root-mean-square spreads of the atoms along three axes (Å): as cut 3.8 × 3.8 × 2.9, relaxed 3.2 × 2.6 × 2.4

Energy released: 25.1 eV, error not measured

As cut (Å):
Ag (-4.07, -4.08, -4.04); Ag (-4.04, -4.06, 0.00); Ag (-4.08, -2.06, -6.08); Ag (-4.04, -2.00, -2.02); Ag (-4.06, -2.06, 2.00); Ag (-4.05, -0.05, 0.00); Ag (-4.06, 2.06, 2.02); Ag (-4.09, 4.05, -4.06); Ag (-4.06, 4.06, 0.04); Ag (-4.04, 6.11, -6.11); Ag (-4.07, 6.08, -2.05); Ag (-4.08, 6.08, 2.04); Ag (-2.05, -4.07, -6.10); Ag (-2.04, -4.03, -2.03); Ag (-2.01, -4.04, 2.02); Ag (-2.00, -2.01, 0.06); Ag (-2.03, -0.01, 2.06); Ag (-2.01, 2.04, 0.02); Ag (-2.02, 4.05, -6.07); Ag (-2.04, 4.03, -2.04); Ag (-2.06, 4.05, 2.03); Ag (-2.05, 6.10, -4.05); Ag (-2.04, 6.08, 0.02); Ag (0.02, -4.03, 0.02); Ag (-0.00, -2.03, 2.05); Ag (0.00, -0.02, 0.02); Ag (0.02, 2.03, 2.06); Ag (0.00, 4.06, 0.02); Ag (0.02, 6.08, 2.06); Ag (2.01, -4.07, 2.07); Ag (2.03, -2.00, 0.01); Ag (2.02, 0.02, 2.05); Ag (2.00, 2.04, -0.00); Ag (2.05, 4.10, 2.03); Ag (2.02, 6.09, 0.02); Ag (4.07, -4.09, -4.06); Ag (4.05, -4.11, -0.03); Ag (4.08, -2.03, -6.10); Ag (4.05, -2.01, -2.00); Ag (4.02, -2.00, 2.03); Ag (4.08, -0.00, -0.03); Ag (4.05, 2.05, 2.04); Ag (4.06, 4.05, -4.05); Ag (4.07, 4.01, -0.02); Ag (4.05, 6.10, -6.07); Ag (4.05, 6.10, -2.01); Ag (4.08, 6.12, 2.00); Ag (6.10, -4.07, -6.11); Ag (6.09, -4.07, -2.05); Ag (6.12, -4.05, 2.04); Ag (6.07, -2.08, -4.08); Ag (6.09, -2.04, -0.01); Ag (6.08, 0.01, 2.01); Ag (6.14, 2.03, 0.03); Ag (6.08, 4.04, -6.06); Ag (6.12, 4.07, -2.06); Ag (6.07, 4.04, 2.05); Ag (6.07, 6.08, -8.11); Ag (6.11, 6.09, -4.02); Ag (6.05, 6.10, -0.04)

Relaxed (Å):
Ag (-1.82, -0.33, -4.86); Ag (-2.56, -2.49, -0.33); Ag (0.05, 0.32, -3.10); Ag (-2.80, -0.20, -2.17); Ag (-2.60, -1.63, 2.33); Ag (-3.46, 0.17, 0.43); Ag (-3.23, 2.87, 1.40); Ag (-2.33, 2.09, -3.55); Ag (-4.02, 2.33, -1.28); Ag (-1.50, 4.43, -4.79); Ag (-2.52, 4.51, -2.16); Ag (-4.29, 5.00, -0.17); Ag (0.49, -1.92, -4.97); Ag (-1.09, -2.26, -2.74); Ag (-1.06, -3.81, 1.84); Ag (-0.65, -0.58, -0.33); Ag (-1.46, 0.84, 2.17); Ag (-1.39, 2.08, -0.51); Ag (-0.06, 2.11, -5.29); Ag (-0.05, 3.35, -2.53); Ag (-1.68, 5.01, 0.58); Ag (-0.32, 6.13, -3.00); Ag (-2.25, 7.02, -1.16); Ag (0.03, -3.66, -0.63); Ag (0.19, -1.34, 2.28); Ag (1.42, 1.24, -0.98); Ag (-0.59, 3.35, 2.56); Ag (0.76, 3.75, 0.18); Ag (0.56, 5.82, 2.16); Ag (1.72, -3.54, 1.70); Ag (1.91, -1.62, -0.35); Ag (2.92, -0.95, 2.24); Ag (1.26, 1.23, 1.77); Ag (2.28, 3.68, 2.64); Ag (0.48, 6.49, -0.49); Ag (1.62, -3.05, -2.81); Ag (2.74, -4.53, -0.70); Ag (1.94, 0.23, -5.54); Ag (2.80, -0.37, -2.74); Ag (4.31, -2.82, 0.86); Ag (4.14, -0.02, -0.29); Ag (4.07, 1.54, 2.49); Ag (2.21, 2.21, -3.52); Ag (3.33, 2.76, 0.12); Ag (1.33, 4.64, -4.65); Ag (2.30, 4.82, -2.02); Ag (2.92, 5.58, 0.59); Ag (3.49, -1.98, -4.74); Ag (4.24, -2.68, -2.05); Ag (5.63, -4.58, -0.73); Ag (5.60, -0.51, -2.93); Ag (6.40, -1.75, -0.57); Ag (5.72, -0.58, 1.88); Ag (5.99, 1.90, 0.35); Ag (4.45, 1.12, -4.81); Ag (4.72, 1.99, -2.18); Ag (4.99, 4.14, 1.79); Ag (2.68, 2.82, -6.18); Ag (4.16, 4.04, -3.98); Ag (4.96, 4.54, -1.15)